Calculated proton affinities (gas phase, 298.15 K, machine-learned potential, ±0.5 kcal/mol)

CP(C)(=O)c1cccc(CO)c1:

| ion formed | atom | proton affinity (kcal/mol) |
| --- | --- | --- |
| CP(C)(=[OH+])c1cccc(CO)c1 | O | 226.0 |
| CP(C)(=O)c1cccc(C[OH2+])c1 | O | 191.5 |

N#Cc1cc(-c2ccccc2)n[nH]1:

| ion formed | atom | proton affinity (kcal/mol) |
| --- | --- | --- |
| N#Cc1cc(-c2ccccc2)[nH+][nH]1 | N | 206.1 |
| [NH+]#Cc1cc(-c2ccccc2)n[nH]1 | N | 187.6 |

C=CC(SC=CB(O)O)S(C)=O:

| ion formed | atom | proton affinity (kcal/mol) |
| --- | --- | --- |
| C=CC(SC=CB(O)O)S(C)=[OH+] | O | 213.7 |
| C=CC([SH+]C=CB(O)O)S(C)=O | S | 195.5 |

CCC(C)(C)CC(=O)OC:

| ion formed | atom | proton affinity (kcal/mol) |
| --- | --- | --- |
| CCC(C)(C)CC(=[OH+])OC | O | 203.1 |
| CCC(C)(C)CC(=O)[OH+]C | O | 184.7 |

C=CCNC(=O)c1cccc(C(C)C)c1:

| ion formed | atom | proton affinity (kcal/mol) |
| --- | --- | --- |
| C=CCNC(=[OH+])c1cccc(C(C)C)c1 | O | 220.6 |

CC(C)(C)C1CCCC(Br)O1:

| ion formed | atom | proton affinity (kcal/mol) |
| --- | --- | --- |
| CC(C)(C)C1CCCC(Br)[OH+]1 | O | 195.5 |